Deprotonation enthalpies, computed (isolated molecules, 298.15 K, ±2 kJ/mol):

CC(=O)c1nc(S)cs1

ion formed: atom | deprotonation enthalpy (kJ/mol)
CC(=O)c1nc([S-])cs1: S | 1388
[CH2-]C(=O)c1nc(S)cs1: C | 1476

CC(=O)c1nc([N+](=O)[O-])cs1

[CH2-]C(=O)c1nc([N+](=O)[O-])cs1: C | 1439

CC(=O)c1nccs1

[CH2-]C(=O)c1nccs1: C | 1492

CC(C)(C)c1csc(C(=O)O)n1

CC(C)(C)c1csc(C(=O)[O-])n1: O | 1404